## Reaction enthalpies from bond strengths (computed, gas phase, 298.15 K, bond dissociation enthalpies in kJ/mol, ±2 kJ/mol)

C=CCC(C)(C)CN + N → C=CCC(C)(C)N + CN; broken C-C in C=CCC(C)(C)CN 335.5, N-H in N 448.6; formed C-N in C=CCC(C)(C)N 361.1, C-H in CN 387.8; ΔH 784.1 - 748.9 = 35.2 kJ/mol

C=CCC(C)(C)Cl + Cl → CCl + C=CCC(C)Cl; broken C-C in C=CCC(C)(C)Cl 368.0, Cl-H in Cl 431.1; formed C-Cl in CCl 349.7, C-H in C=CCC(C)Cl 403.0; ΔH 799.1 - 752.7 = 46.4 kJ/mol

C=CCC(C)(C)NC(C)=O + C → CC + C=CCC(C)NC(C)=O; broken C-C in C=CCC(C)(C)NC(C)=O 351.9, C-H in C 438.0; formed C-C in CC 376.5, C-H in C=CCC(C)NC(C)=O 393.7; ΔH 789.9 - 770.2 = 19.7 kJ/mol

C=CCC(C)(C)OC + ClCl → C=CC(Cl)C(C)(C)OC + Cl; broken C-H in C=CCC(C)(C)OC 361.9, Cl-Cl in ClCl 242.0; formed C-Cl in C=CC(Cl)C(C)(C)OC 292.4, H-Cl in Cl 431.1; ΔH 603.9 - 723.5 = -119.6 kJ/mol

C=CCC(C)(C)OC(C)=O + F → C=CCC(C)(C)F + CC(=O)O; broken C-O in C=CCC(C)(C)OC(C)=O 372.6, F-H in F 570.3; formed C-F in C=CCC(C)(C)F 488.8, O-H in CC(=O)O 457.3; ΔH 942.9 - 946.1 = -3.2 kJ/mol

C=CCC(C)(C)SC + [H][H] → C + C=CCC(C)(C)S; broken C-S in C=CCC(C)(C)SC 308.1, H-H in [H][H] 435.4; formed C-H in C 438.0, S-H in C=CCC(C)(C)S 368.1; ΔH 743.5 - 806.1 = -62.6 kJ/mol